Distorted molecules, computed positions (Å) and forces (eV/Å, ±0.009). Atoms in the order of the SMILES, hydrogens last

OCCCC[C@H](Cl)c1ccco1:

Energy above the relaxed shape: 5.215 eV

O1: at (0.983, 1.105, -1.972); force (3.140, -0.424, -5.879)
C2: at (0.221, 0.313, -2.859); force (-6.132, -3.381, 16.011)
C3: at (0.266, -1.257, -2.357); force (8.373, 4.668, 4.939)
C4: at (0.192, -1.389, -0.769); force (-1.135, 3.425, -1.487)
C5: at (-1.142, -0.868, -0.284); force (-3.014, 0.325, 0.073)
C6: at (-1.203, -0.599, 1.230); force (-2.486, -6.674, 1.055)
Cl7: at (-2.876, -0.189, 1.886); force (0.125, 0.060, -0.716)
C8: at (-0.301, 0.269, 1.826); force (-1.736, 3.100, -4.567)
C9: at (0.410, 0.320, 2.860); force (4.190, 6.809, -1.706)
C10: at (1.297, 1.550, 2.666); force (0.274, -1.459, 5.358)
C11: at (0.816, 2.227, 1.648); force (-2.131, -2.505, -1.061)
O12: at (-0.211, 1.414, 1.067); force (1.582, 1.559, -0.178)
H13: at (0.712, 1.308, -1.162); force (-2.658, 0.634, 4.861)
H14: at (0.598, 0.380, -3.646); force (5.112, 1.269, -12.479)
H15: at (-0.846, 0.494, -2.661); force (0.246, 0.663, -1.244)
H16: at (-0.369, -1.668, -2.941); force (-4.200, -3.868, -3.365)
H17: at (1.404, -1.564, -2.434); force (-2.279, 0.132, -0.996)
H18: at (0.970, -0.826, -0.214); force (-0.058, 0.460, -1.115)
H19: at (0.439, -2.311, -0.403); force (-0.140, -2.992, 0.415)
H20: at (-1.504, 0.096, -0.719); force (0.951, -0.530, -0.122)
H21: at (-2.021, -1.555, -0.619); force (1.520, 0.769, 0.993)
H22: at (-1.059, -1.673, 1.775); force (-0.166, 2.330, -1.231)
H23: at (0.541, -0.362, 3.482); force (1.156, -5.657, 5.580)
H24: at (1.951, 1.829, 3.595); force (-0.918, -0.164, -2.522)
H25: at (1.028, 3.079, 1.102); force (0.383, 1.449, -0.617)

C=CCC=C=CCc1ccco1:

Energy above the relaxed shape: 0.488 eV

C1: at (1.049, 2.359, 4.046); force (-0.700, -0.212, 0.480)
C2: at (0.674, 1.663, 2.971); force (1.609, 0.636, -0.628)
C3: at (1.550, 1.521, 1.716); force (0.448, 0.270, 1.650)
C4: at (0.912, 2.121, 0.533); force (-0.569, -1.129, -1.447)
C5: at (0.523, 1.414, -0.518); force (0.275, 0.785, 1.087)
C6: at (0.122, 0.707, -1.530); force (2.006, -0.073, -1.887)
C7: at (-1.210, 0.103, -1.669); force (-0.703, -2.304, 0.630)
C8: at (-1.154, -1.444, -1.811); force (0.601, 3.222, -1.039)
C9: at (-1.494, -2.508, -1.090); force (-1.875, 2.291, 4.542)
C10: at (-1.115, -3.628, -1.742); force (0.953, -2.661, -1.944)
C11: at (-0.545, -3.208, -2.902); force (0.254, -0.276, -0.453)
O12: at (-0.552, -1.842, -2.958); force (0.009, -0.772, -0.282)
H13: at (2.005, 2.853, 4.148); force (0.048, -0.017, -0.244)
H14: at (0.382, 2.433, 4.910); force (0.247, -0.027, -0.302)
H15: at (-0.268, 1.172, 2.915); force (-0.695, -0.256, 0.091)
H16: at (2.531, 2.011, 1.885); force (-0.486, -0.193, 0.108)
H17: at (1.749, 0.470, 1.580); force (0.033, -0.384, -0.317)
H18: at (0.738, 3.169, 0.538); force (-0.118, 0.803, 0.009)
H19: at (0.849, 0.558, -2.403); force (-1.060, 0.181, 1.305)
H20: at (-1.735, 0.499, -2.517); force (-0.239, 0.194, -0.520)
H21: at (-1.789, 0.321, -0.784); force (-0.286, 0.090, 0.237)
H22: at (-1.910, -2.398, -0.057); force (0.285, -0.355, -1.245)
H23: at (-1.245, -4.653, -1.448); force (0.017, -0.039, 0.029)
H24: at (-0.121, -3.738, -3.743); force (-0.054, 0.227, 0.140)